Electron affinities of radicals, computed (gas phase, 298.15 K, ±0.5 kcal/mol)

| radical | anion | electron affinity (kcal/mol) |
| --- | --- | --- |
| [NH]CNC(=O)OCCO | [NH-]CNC(=O)OCCO | 38.3 |
| [O]C=CS | [O-]C=CS | 41.9 |
| CC(C)[CH]S(N)(=O)=O | CC(C)[CH-]S(N)(=O)=O | 45.0 |
| OC=C[S] | OC=C[S-] | 47.7 |
| NCNC(=O)OCC[O] | NCNC(=O)OCC[O-] | 47.7 |
| [CH2]C(=O)OC(Cl)CC | [CH2-]C(=O)OC(Cl)CC | 51.7 |
| [C]#CCCC(C)OC | [C-]#CCCC(C)OC | 68.5 |
| NC[N]C(=O)OCCO | NC[N-]C(=O)OCCO | 70.7 |
| [C]#CC(C)=CF | [C-]#CC(C)=CF | 71.7 |
| CC(C)CS([NH])(=O)=O | CC(C)CS([NH-])(=O)=O | 74.4 |